Computed conformers (gas phase, atoms numbered as in the SMILES, hydrogens last, ±0.4 kJ/mol):

CC(=O)c1nccc(B(O)O)n1

conformer: shape | relative energy (kJ/mol)
1: C1-C2-C4-N5 -1°; C7-C8-B9-O10 180°; C8-B9-O10-H18 0°; C8-B9-O11-H19 -180°; hydrogen bond O10-H···N12 2.24 Å | 0.0
2: C1-C2-C4-N5 177°; C7-C8-B9-O10 0°; C8-B9-O10-H18 -180°; C8-B9-O11-H19 0°; hydrogen bond O11-H···N12 2.26 Å | 5.4
3: C1-C2-C4-N5 -4°; C7-C8-B9-O10 0°; C8-B9-O10-H18 0°; C8-B9-O11-H19 0°; hydrogen bond O11-H···N12 2.20 Å | 17.4

19
CC(=O)c1nccc(B(O)O)n1 conformer 1, 0.0 kJ/mol
C -1.32 2.95 -1.25
C -1.31 1.44 -1.25
O -2.05 0.79 -1.95
C -0.33 0.75 -0.33
N 0.47 1.54 0.40
C 1.33 0.93 1.20
C 1.40 -0.46 1.29
C 0.53 -1.19 0.50
B 0.44 -2.77 0.46
O -0.47 -3.35 -0.35
O 1.28 -3.49 1.24
N -0.35 -0.58 -0.31
H -0.33 3.33 -1.50
H -2.05 3.30 -1.96
H -1.55 3.32 -0.25
H 1.98 1.56 1.79
H 2.11 -0.95 1.95
H -0.96 -2.67 -0.82
H 1.15 -4.44 1.14

19
CC(=O)c1nccc(B(O)O)n1 conformer 2, 5.4 kJ/mol
C -2.78 -0.63 0.88
C -1.58 -1.43 1.31
O -1.66 -2.39 2.03
C -0.22 -0.97 0.79
N 0.84 -1.65 1.22
C 2.02 -1.24 0.76
C 2.14 -0.17 -0.12
C 0.98 0.48 -0.51
B 0.92 1.71 -1.50
O 2.08 2.19 -2.01
O -0.28 2.25 -1.80
N -0.22 0.06 -0.04
H -3.66 -1.04 1.35
H -2.65 0.42 1.16
H -2.88 -0.66 -0.21
H 2.89 -1.79 1.10
H 3.11 0.16 -0.48
H 1.93 2.94 -2.59
H -0.97 1.76 -1.34

19
CC(=O)c1nccc(B(O)O)n1 conformer 3, 17.4 kJ/mol
C 0.93 -2.02 2.61
C -0.18 -1.26 1.93
O -1.32 -1.26 2.32
C 0.19 -0.47 0.68
N 1.49 -0.45 0.35
C 1.80 0.25 -0.74
C 0.84 0.92 -1.49
C -0.49 0.83 -1.07
B -1.75 1.51 -1.77
O -1.67 2.26 -2.90
O -2.96 1.31 -1.21
N -0.80 0.12 0.03
H 1.39 -2.72 1.91
H 1.71 -1.33 2.92
H 0.52 -2.55 3.46
H 2.84 0.28 -1.01
H 1.12 1.48 -2.37
H -0.79 2.36 -3.25
H -2.86 0.76 -0.42

CC(C)C[C@@H](C#N)C(F)(F)F

1: C1-C2-C4-C5 60°; C2-C4-C5-C6 57°; C4-C5-C8-F9 179° | 0.0
2: C1-C2-C4-C5 175°; C2-C4-C5-C6 83°; C4-C5-C8-F9 -179° | 5.9
3: C1-C2-C4-C5 -56°; C2-C4-C5-C6 173°; C4-C5-C8-F9 69° | 6.5
4: C1-C2-C4-C5 61°; C2-C4-C5-C6 -73°; C4-C5-C8-F9 48° | 9.5
5: C1-C2-C4-C5 -99°; C2-C4-C5-C6 -60°; C4-C5-C8-F9 -70° | 13.7

C=CN1CCN([N+](=O)[O-])CC1

1: C1-C2-N3-C4 9°; C5-N6-N7-O8 25° | 0.0
2: C1-C2-N3-C4 -157°; C5-N6-N7-O8 -16° | 19.3
3: C1-C2-N3-C4 -154°; C5-N6-N7-O8 24° | 19.8
4: C1-C2-N3-C4 16°; C5-N6-N7-O8 16° | 29.5

C#Cc1nc(C(=O)N[C@@H]2Cc3nn[nH]c3S2)cc(C)c1[N+](=O)[O-]

1: N4-C5-C6-O7 -177°; C5-C6-N8-C9 -174°; C6-N8-C9-C10 -165°; C18-C20-N21-O22 66° | 0.0
2: N4-C5-C6-O7 -178°; C5-C6-N8-C9 -177°; C6-N8-C9-C10 -145°; C18-C20-N21-O22 66° | 3.8
3: N4-C5-C6-O7 -179°; C5-C6-N8-C9 -179°; C6-N8-C9-C10 -94°; C18-C20-N21-O22 66° | 6.1
4: N4-C5-C6-O7 -179°; C5-C6-N8-C9 179°; C6-N8-C9-C10 -84°; C18-C20-N21-O22 65° | 6.3

Oc1ccc(Br)[nH]1

1: H8-O1-C2-C3 0° | 0.0
2: H8-O1-C2-C3 -179° | 13.8

11
Oc1ccc(Br)[nH]1 conformer 1, 0.0 kJ/mol
O -0.46 -1.51 -1.63
C -0.11 -0.58 -0.71
C 0.89 0.34 -0.63
C 0.71 1.04 0.62
C -0.39 0.50 1.21
Br -1.21 0.89 2.83
N -0.89 -0.49 0.40
H 0.18 -1.46 -2.35
H 1.67 0.51 -1.35
H 1.32 1.83 1.01
H -1.70 -1.06 0.59

11
Oc1ccc(Br)[nH]1 conformer 2, 13.8 kJ/mol
O 0.55 -0.67 2.12
C 0.14 -0.21 0.92
C -0.92 0.61 0.65
C -0.94 0.80 -0.77
C 0.09 0.09 -1.29
Br 0.67 -0.14 -3.05
N 0.76 -0.54 -0.26
H 1.33 -1.22 2.02
H -1.59 1.03 1.37
H -1.64 1.39 -1.33
H 1.56 -1.13 -0.38

CS[C@@H](Br)CCc1ccncc1

1: C1-S2-C3-Br4 66°; S2-C3-C5-C6 175°; C3-C5-C6-C7 -57°; C5-C6-C7-C8 106° | 0.0
2: C1-S2-C3-Br4 69°; S2-C3-C5-C6 64°; C3-C5-C6-C7 55°; C5-C6-C7-C8 70° | 1.4
3: C1-S2-C3-Br4 -68°; S2-C3-C5-C6 170°; C3-C5-C6-C7 -58°; C5-C6-C7-C8 -74° | 3.5
4: C1-S2-C3-Br4 -70°; S2-C3-C5-C6 58°; C3-C5-C6-C7 61°; C5-C6-C7-C8 73° | 3.5
5: C1-S2-C3-Br4 67°; S2-C3-C5-C6 -57°; C3-C5-C6-C7 -178°; C5-C6-C7-C8 89° | 4.2